Isomers of C14H20N2 (calculated, isolated molecules, 298.15 K, machine-learned potential, ±0.03 eV):

isomer: enthalpy above the lowest of these (eV)
c1cc2c(cn1)NC[C@H]1CCCCC[C@H]1C2: 0.000
c1ccc(NC[C@H]2C[C@@H]3CCN[C@@H]3C2)cc1: 0.117
c1cc2c(cn1)CC[C@H]1CCCCNC[C@@H]21: 0.151